Electron affinities of radicals, calculated (gas phase, 298.15 K, machine-learned potential, ±2 kJ/mol)

| radical | anion | electron affinity (kJ/mol) |
| --- | --- | --- |
| [O]P(=O)(O)OCc1ccc(F)cc1 | O=P([O-])(O)OCc1ccc(F)cc1 | 440 |